# Computed geometry and vibrations (isolated molecules, Å, at the energy minimum)

## CC(C)(CC(N)=O)[N+](=O)[O-], C5H10N2O3

Vibrational wavenumbers, cm⁻¹: 26, 45, 121, 161, 227, 251, 260, 279, 329, 335, 353, 392, 455, 504, 546, 590, 623, 724, 756, 846, 884, 895, 931, 966, 1007, 1042, 1098, 1165, 1207, 1263, 1303, 1336, 1384, 1404, 1414, 1437, 1477, 1485, 1494, 1504, 1518, 1594, 1636, 1765, 3049, 3063, 3086, 3135, 3140, 3143, 3146, 3161, 3592, 3732
Zero-point energy: 426.3 kJ/mol
Entropy at 298.15 K (vibrations below 60 cm^-1 counted as 60): 422.4 J/(mol K)
Rotational constants (GHz): 1.884, 1.130, 0.954

20
CC(C)(CC(N)=O)[N+](=O)[O-]
C -0.2790 1.0018 1.8174
C -0.2952 0.1708 0.5398
C -1.0260 -1.1427 0.7350
C 1.1309 -0.0223 0.0199
C 1.2142 -0.8978 -1.2179
N 0.9886 -0.2604 -2.3928
O 1.4515 -2.0890 -1.1468
N -1.0699 1.0254 -0.4687
O -2.2473 0.7809 -0.6459
O -0.4647 1.9466 -1.0079
H -1.2950 1.1903 2.1604
H 0.2273 1.9511 1.6543
H 0.2499 0.4471 2.5899
H -2.0105 -0.9779 1.1623
H -1.1330 -1.6848 -0.2013
H -0.4376 -1.7581 1.4132
H 1.6855 -0.5379 0.8009
H 1.5855 0.9502 -0.1549
H 0.9800 -0.8060 -3.2350
H 0.7449 0.7127 -2.4220

## CC(C)(CC(N)=O)c1ccccc1, C11H15NO

Vibrational wavenumbers, cm⁻¹: 23, 60, 75, 135, 181, 221, 252, 285, 288, 326, 343, 400, 410, 416, 436, 452, 512, 543, 576, 583, 628, 700, 716, 752, 784, 863, 879, 891, 932, 934, 962, 991, 994, 1008, 1018, 1036, 1051, 1096, 1105, 1138, 1173, 1176, 1207, 1210, 1231, 1308, 1324, 1334, 1360, 1393, 1407, 1427, 1478, 1482, 1492, 1497, 1510, 1519, 1535, 1627, 1633, 1650, 1761, 3033, 3038, 3057, 3110, 3114, 3118, 3119, 3125, 3175, 3185, 3193, 3206, 3216, 3578, 3710
Zero-point energy: 632.2 kJ/mol
Entropy at 298.15 K (vibrations below 60 cm^-1 counted as 60): 459.4 J/(mol K)
Rotational constants (GHz): 1.189, 0.628, 0.541

28
CC(C)(CC(N)=O)c1ccccc1
C -0.6177 2.1650 0.0045
C -0.8966 0.6964 -0.3054
C -1.7529 0.6283 -1.5751
C -1.7211 0.0832 0.8525
C -1.0538 0.2019 2.2075
N -0.1414 -0.7669 2.5045
O -1.3280 1.0937 2.9893
C 0.3810 -0.1097 -0.5169
C 0.2961 -1.4699 -0.8410
C 1.4351 -2.2474 -1.0055
C 2.6966 -1.6794 -0.8540
C 2.7985 -0.3303 -0.5453
C 1.6528 0.4448 -0.3781
H -1.5625 2.6848 0.1608
H -0.0984 2.6445 -0.8256
H -0.0279 2.2919 0.9108
H -2.0301 -0.3960 -1.8210
H -1.2067 1.0441 -2.4218
H -2.6689 1.2041 -1.4390
H -1.9372 -0.9634 0.6335
H -2.6655 0.6204 0.9261
H 0.2454 -1.3316 1.7690
H 0.4201 -0.6149 3.3237
H -0.6736 -1.9335 -0.9655
H 1.3375 -3.2951 -1.2536
H 3.5854 -2.2813 -0.9780
H 3.7711 0.1270 -0.4288
H 1.7628 1.4890 -0.1277

## CC(C)(CC1CC1)C1CC1, C10H18

Vibrational wavenumbers, cm⁻¹: 59, 66, 105, 161, 225, 248, 260, 298, 308, 316, 339, 393, 424, 484, 544, 689, 781, 792, 810, 834, 842, 869, 898, 931, 939, 953, 967, 984, 1000, 1037, 1049, 1052, 1074, 1075, 1099, 1128, 1145, 1148, 1199, 1204, 1208, 1225, 1231, 1249, 1256, 1330, 1350, 1397, 1404, 1420, 1432, 1470, 1472, 1482, 1492, 1499, 1511, 1518, 1520, 1522, 2999, 3022, 3037, 3041, 3098, 3102, 3106, 3127, 3128, 3138, 3142, 3146, 3150, 3168, 3223, 3228, 3236, 3241
Zero-point energy: 676.2 kJ/mol
Entropy at 298.15 K (vibrations below 60 cm^-1 counted as 60): 428.0 J/(mol K)
Rotational constants (GHz): 2.049, 0.893, 0.775

28
CC(C)(CC1CC1)C1CC1
C -0.1294 -0.5383 1.5697
C 0.7016 0.1960 0.5207
C 1.8337 0.9439 1.2261
C -0.1640 1.2298 -0.2188
C -1.3423 0.6753 -0.9765
C -2.4440 1.6123 -1.3814
C -2.6868 0.5824 -0.3117
C 1.3281 -0.7421 -0.5007
C 2.0080 -2.0222 -0.1073
C 0.7315 -2.0596 -0.9052
H 0.4732 -1.2642 2.1161
H -0.9811 -1.0532 1.1305
H -0.5152 0.1787 2.2959
H 2.4775 0.2480 1.7647
H 2.4489 1.4848 0.5049
H 1.4343 1.6658 1.9403
H -0.5299 1.9653 0.5062
H 0.4833 1.7764 -0.9130
H -1.1101 -0.1096 -1.6835
H -2.3534 2.6433 -1.0706
H -2.9159 1.4669 -2.3409
H -2.7594 0.9304 0.7087
H -3.3232 -0.2560 -0.5512
H 1.8214 -0.2044 -1.3036
H 2.9292 -2.2811 -0.6064
H 1.9535 -2.3305 0.9261
H -0.1587 -2.3930 -0.3942
H 0.7891 -2.3449 -1.9450

## CC(C)(CC=O)C(=O)O, C6H10O3

Vibrational wavenumbers, cm⁻¹: 51, 107, 151, 174, 218, 245, 274, 276, 323, 354, 369, 495, 561, 609, 696, 718, 768, 799, 882, 945, 966, 999, 1025, 1053, 1159, 1188, 1213, 1282, 1301, 1373, 1390, 1402, 1419, 1426, 1444, 1494, 1500, 1510, 1528, 1781, 1805, 2933, 3032, 3037, 3046, 3075, 3117, 3124, 3126, 3154, 3770
Zero-point energy: 410.9 kJ/mol
Entropy at 298.15 K (vibrations below 60 cm^-1 counted as 60): 402.3 J/(mol K)
Rotational constants (GHz): 1.992, 1.556, 1.310

19
CC(C)(CC=O)C(=O)O
C -0.9679 1.5345 0.1148
C -0.1909 0.2107 0.1153
C -0.1568 -0.3581 1.5318
C 1.2154 0.4664 -0.4192
C 2.0528 -0.7656 -0.6205
O 1.6646 -1.8942 -0.4402
C -0.9070 -0.6989 -0.8671
O -0.7362 -0.6765 -2.0593
O -1.8293 -1.4869 -0.2855
H -1.0045 1.9654 -0.8847
H -0.4800 2.2437 0.7835
H -1.9870 1.3802 0.4676
H 0.3921 0.3284 2.1778
H 0.3281 -1.3297 1.5587
H -1.1643 -0.4647 1.9269
H 1.1716 0.9743 -1.3865
H 1.7554 1.1363 0.2569
H 3.0846 -0.5798 -0.9673
H -2.2405 -1.9855 -1.0029

## CC(C)(CC=O)C(F)(F)F, C6H9F3O

Vibrational wavenumbers, cm⁻¹: 80, 97, 147, 162, 221, 229, 252, 262, 314, 331, 338, 426, 438, 547, 580, 584, 721, 734, 791, 850, 940, 972, 998, 1042, 1052, 1158, 1166, 1200, 1218, 1280, 1319, 1332, 1396, 1408, 1426, 1432, 1457, 1498, 1510, 1524, 1528, 1786, 2924, 3028, 3055, 3057, 3067, 3130, 3132, 3158, 3160
Zero-point energy: 385.5 kJ/mol
Entropy at 298.15 K (vibrations below 60 cm^-1 counted as 60): 415.4 J/(mol K)
Rotational constants (GHz): 2.317, 0.895, 0.866

19
CC(C)(CC=O)C(F)(F)F
C 1.1546 -0.2630 -1.0597
C 0.1540 -0.2536 0.0967
C -0.9933 -1.2286 -0.1716
C -0.3670 1.1598 0.3723
C -1.1311 1.8374 -0.7322
O -1.3770 1.3784 -1.8203
C 0.8794 -0.7073 1.3574
F 1.9014 0.1043 1.6702
F 1.3872 -1.9380 1.2305
F 0.0672 -0.7301 2.4255
H 1.9726 0.4330 -0.8785
H 1.5739 -1.2586 -1.1907
H 0.6467 0.0237 -1.9755
H -1.7172 -1.2188 0.6421
H -1.4962 -0.9455 -1.0913
H -0.6131 -2.2426 -0.2805
H -1.0242 1.1648 1.2473
H 0.4588 1.8314 0.6271
H -1.4766 2.8536 -0.4687

## CC(C)(CC=O)C1CC1, C8H14O

Vibrational wavenumbers, cm⁻¹: 44, 66, 108, 210, 242, 251, 265, 292, 333, 360, 386, 458, 512, 533, 682, 792, 826, 840, 914, 932, 944, 961, 973, 991, 1038, 1053, 1072, 1082, 1102, 1150, 1198, 1200, 1205, 1231, 1240, 1320, 1332, 1402, 1406, 1425, 1433, 1470, 1475, 1492, 1499, 1513, 1518, 1522, 1771, 2937, 3026, 3031, 3043, 3100, 3105, 3109, 3115, 3128, 3128, 3148, 3153, 3231, 3244
Zero-point energy: 535.7 kJ/mol
Entropy at 298.15 K (vibrations below 60 cm^-1 counted as 60): 409.9 J/(mol K)
Rotational constants (GHz): 2.146, 1.326, 1.043

23
CC(C)(CC=O)C1CC1
C 1.6876 -0.8143 -0.7983
C 0.5944 -0.0284 -0.0758
C 0.6781 -0.3196 1.4206
C 0.8479 1.4778 -0.3130
C -0.2365 2.3411 0.2672
O -0.1405 2.9230 1.3229
C -0.7462 -0.4063 -0.6869
C -1.4592 -1.6801 -0.3379
C -2.0449 -0.3535 0.0677
H 1.6457 -0.6394 -1.8743
H 1.5610 -1.8830 -0.6239
H 2.6765 -0.5227 -0.4425
H 1.6786 -0.0801 1.7809
H -0.0258 0.2758 1.9994
H 0.4968 -1.3739 1.6273
H 0.8983 1.6589 -1.3903
H 1.7970 1.7654 0.1405
H -1.1691 2.4124 -0.3191
H -0.8182 -0.1269 -1.7327
H -1.0467 -2.2987 0.4446
H -1.9387 -2.2243 -1.1369
H -2.9209 -0.0023 -0.4563
H -2.0152 -0.1009 1.1168